# Electron affinities of radicals, computed (isolated molecules, 298.15 K, machine-learned potential, ±0.5 kcal/mol)

radical: anion | electron affinity (kcal/mol)
- C=CCC1C[N]1: C=CCC1C[N-]1 | 23.1
- N[C](O)C(=O)OCC=O: N[C-](O)C(=O)OCC=O | 29.1
- COOCC(=O)[CH]O: COOCC(=O)[CH-]O | 40.1
- [NH]C(O)C(=O)OCC=O: [NH-]C(O)C(=O)OCC=O | 47.9
- NCCC=C[S]: NCCC=C[S-] | 51.1
- NC(O)C(=O)O[CH]C=O: NC(O)C(=O)O[CH-]C=O | 57.5
- COOCC(=O)C[O]: COOCC(=O)C[O-] | 58.7
- NC([O])C(=O)OCC=O: NC([O-])C(=O)OCC=O | 67.5
- O=C[N]C(=S)NCCO: O=C[N-]C(=S)NCCO | 82.4
- O=CNC(=S)[N]CCO: O=CNC(=S)[N-]CCO | 86.9